Geometry (calculated, isolated molecules, Å, at the energy minimum):

O[C@H](c1ccccc1)[C@]12CCCC[C@H]1NC[C@@H]1CCNC[C@@H]12, C19H28N2O:

Rotational constants (GHz): 0.452, 0.244, 0.206

50
C19H28N2O
C 0.3620 -1.2579 -0.5722
H -1.8461 -3.4559 0.6293
H -1.9844 -1.9175 2.3300
H -0.0348 -0.9593 2.2756
H -0.7178 0.5369 -2.9275
H -0.4507 1.5492 2.4989
H 0.6301 1.0547 -4.9288
H 3.7774 -1.5220 -0.2787
H 1.9591 2.8439 -0.5289
N -0.1023 -2.5354 -0.0336
H 2.0973 -0.5028 -1.5722
C 2.4253 -1.0109 1.3364
C 2.0750 2.2229 -3.8543
C -3.5351 0.3831 1.9760
H -2.0943 1.3231 0.0702
C 0.9366 1.4305 -3.9624
H 1.7933 -2.2102 -1.8421
H -0.1332 2.0702 0.3550
H -2.6658 2.1873 2.3867
H 2.6598 2.4599 -4.7320
C -1.8690 -1.4097 1.3647
C 1.6825 2.4212 -1.4864
H 2.2205 0.8589 0.3417
H -1.3862 0.4031 3.4581
C 0.2445 -0.0438 0.4071
H 3.3367 -0.7513 1.8759
C 0.1833 1.1250 -2.8352
H 1.5017 0.8519 1.9355
H 2.7596 -2.8458 0.2304
H -4.4584 0.8793 1.6793
C 0.5650 1.5920 -1.5767
C -3.2282 -0.7828 1.0539
N -2.4336 1.3425 1.8818
C 1.7869 -1.4269 -1.0842
H -3.2474 -0.4408 0.0194
H -2.0431 -2.2374 -0.6189
C -0.7008 -0.4161 1.5998
H -0.2969 -1.0582 -1.4197
H 1.8546 -1.6519 2.0132
H -3.6581 0.0235 3.0080
C 1.6291 0.2536 1.0290
C -1.5105 -2.4696 0.3071
C 2.7656 -1.7712 0.0432
H 0.4456 -2.8056 0.7742
H 3.3031 3.3730 -2.5200
C -0.2391 1.2320 -0.3466
O -1.5915 1.1184 -0.7414
C 2.4392 2.7295 -2.6126
H -4.0011 -1.5481 1.1582
C -1.2053 0.7656 2.4356

O[C@H](c1ccccc1)[C@]12CCCC[C@@H]1NC[C@H]1CCNC[C@@H]12, C19H28N2O:

Rotational constants (GHz): 0.360, 0.293, 0.207

50
C19H28N2O
C 1.2754 -2.0119 -3.2607
H -1.9303 2.7549 -2.4870
H 2.1809 2.7839 -1.9072
H -1.3416 -1.2677 -0.4130
C -2.5404 1.4469 -0.1136
H 3.2984 -2.6289 -3.6353
H -2.6506 -0.2620 3.4048
C -0.1981 -0.0440 0.8964
C -0.0419 1.1911 -0.0412
H -0.0296 2.0505 0.6414
H 2.1931 -2.2242 0.4817
H 0.2863 1.9433 -3.2116
C 1.9428 -2.1333 -0.5656
C -1.7494 -0.6206 2.8979
N -2.6277 0.2986 0.7799
C 0.7494 -0.9033 3.1548
H -1.9274 -1.6443 2.5793
H -3.4870 0.3390 1.3122
H -3.4135 1.4598 -0.7686
H -0.6233 -3.2484 0.5058
N 1.2823 2.6457 -1.4647
O -0.4780 -2.4558 1.0283
C 2.8877 -2.4535 -1.5331
C -0.3839 -1.3657 0.1004
H -0.6682 -1.4070 -2.5857
H -0.7227 -1.2075 4.7069
C 0.3337 -1.6900 -2.2886
H 1.0033 -1.9808 -4.3065
H -2.5306 2.3949 0.4497
H -1.1960 3.5388 -1.0863
H 3.8781 -2.7665 -1.2331
C 0.2253 2.7498 -2.4631
H 1.8942 -0.3481 1.4061
C 0.9684 -0.0551 1.9006
H 0.3288 3.6997 -2.9874
C -1.2644 1.3957 -0.9473
C -0.5610 -0.5488 3.8525
H -1.3213 1.2851 2.1045
H -0.4889 0.4699 4.2479
H 2.1134 1.2539 -0.1599
C 0.6627 -1.7125 -0.9334
C -1.4940 0.2719 1.6944
H 0.7484 -1.9590 2.8946
H 1.3535 0.5318 -1.5797
H -1.3366 0.5568 -1.6461
H 1.5835 -0.7336 3.8393
C 2.5616 -2.3806 -2.8844
C -1.1184 2.6809 -1.7594
C 1.2593 1.3258 -0.8331
H 1.1144 0.9845 2.2161

O[C@H](c1ccccc1)[C@]12CCCC[C@@H]1NC[C@@H]1CCNC[C@H]12, C19H28N2O:

Rotational constants (GHz): 0.535, 0.204, 0.185

50
C19H28N2O
C -1.8697 -0.3805 -1.6880
H 1.9847 4.3614 -1.0076
H 3.0661 2.9863 -0.8114
H 2.0677 0.7447 -0.1483
H 0.4569 2.9057 -2.7226
O 1.4004 -1.3847 -1.3236
H 0.4096 -2.1590 2.4232
H 3.3399 2.0944 1.6136
C 0.9865 2.4717 -0.6796
H -0.2769 -3.1742 -1.6629
C -2.3508 -0.5973 0.7817
H 3.1664 4.3996 1.2078
H 1.5538 -1.0785 0.6869
H 1.9456 1.9785 -2.5378
C -0.4261 -3.3817 -0.6133
H 0.4672 2.1087 2.0470
H -1.7347 -5.7339 1.4534
C 0.0689 -2.4836 0.3288
H -0.2593 0.8232 -3.2631
N 0.2116 0.8164 -2.3684
C -0.0290 -2.8149 1.6810
C 1.1415 1.2245 0.1926
C 1.3633 1.6222 1.6551
H -2.1464 -1.6624 0.8605
C 2.1418 3.4403 -0.4391
H -2.2950 -0.0702 -2.6467
H 1.4261 4.2783 1.4117
C -1.0779 -4.5431 -0.2108
C -1.2261 -4.8326 1.1414
H -0.7609 -4.2032 3.1422
H -3.7427 -1.0200 -0.8069
H -0.6696 -0.1298 2.0465
H -3.3814 0.6866 -0.6145
N 2.4693 2.5509 1.8607
H -3.0954 -0.3693 1.5471
H -1.3663 1.2538 1.2366
H 1.5393 0.7371 2.2683
H 1.1313 -0.6470 -1.9063
H -1.4617 -5.2279 -0.9544
C 0.7694 -1.2011 -0.0732
H -1.2709 1.5168 -1.0542
C -2.9381 -0.3138 -0.5994
C 0.9261 2.0905 -2.1619
H 0.0613 2.9857 -0.3952
H -1.4946 -1.3955 -1.8095
C -0.0082 0.1686 -0.0134
C -0.6839 -3.9701 2.0892
C -0.7584 0.5742 -1.3002
C 2.3088 3.7475 1.0438
C -1.0797 0.2070 1.0935

O[C@H](c1ccccc1)[C@@H]1CCCNC1, C12H17NO:

Rotational constants (GHz): 1.392, 0.398, 0.355

31
C12H17NO
C 1.0694 -0.5712 -1.2533
H -1.0879 -1.1977 1.1244
H -0.7713 1.7736 3.9029
C 0.8154 0.0778 -3.5673
H -1.0526 2.5762 2.3581
H -3.0459 1.2828 2.9760
C 0.8841 -1.9005 -1.6225
H 0.7888 0.8507 -4.3226
C 0.6238 -1.2538 -3.9276
C 1.2700 -0.1933 0.1931
H -1.4186 -0.4209 -0.4320
O 2.4076 0.6509 0.3555
H 1.1895 1.4503 -1.9578
H 1.1985 1.5274 2.3467
C -1.2125 -0.2233 0.6194
C 1.0374 0.4170 -2.2392
C -2.1607 0.7677 2.6042
C -0.9136 1.6038 2.8347
H -2.0624 -0.1781 3.1618
C 0.6594 -2.2434 -2.9532
H 3.1472 0.2369 -0.0943
H 1.4063 -1.1138 0.7758
H 0.4522 -1.5161 -4.9619
C 0.0813 0.5685 0.7695
H -3.1893 0.0521 0.9970
C 0.3079 0.9110 2.2408
N -2.3225 0.5405 1.1735
H 0.4940 -0.0209 2.7877
H 0.9127 -2.6719 -0.8630
H 0.5173 -3.2795 -3.2269
H -0.0256 1.4971 0.2005

O[C@H](c1ccccc1)[C@@H]1CCCO1, C11H14O2:

Rotational constants (GHz): 1.820, 0.461, 0.448

27
C11H14O2
H -2.8770 -3.1029 -0.9277
H 0.9114 -1.3708 -0.7542
H -0.2317 -0.4988 -1.7882
H -2.7294 -1.7708 -2.0880
H 2.7955 2.9214 -0.8149
C 2.9194 2.1058 1.1655
C 0.9531 0.9494 1.9363
H -0.4983 -3.3740 -0.7871
C 0.3153 1.1953 0.7209
H -2.4725 0.8011 -0.7829
O -2.3157 -1.2949 -0.1234
H 0.4280 0.4120 2.7165
H 0.4841 2.1161 -1.2008
C 0.9866 1.9101 -0.2674
C 2.2494 1.3982 2.1583
C -0.1390 -1.2579 -1.0103
C -2.2818 -2.2349 -1.2060
C -0.9858 -0.8620 0.1882
H -1.6587 0.7631 1.3923
H 2.7316 1.2038 3.1061
C 2.2830 2.3639 -0.0433
H -0.6056 -2.8389 -2.4676
H 3.9261 2.4595 1.3366
C -1.0600 0.6354 0.4835
H -0.6395 -1.3808 1.0890
C -0.8123 -2.5572 -1.4376
O -1.6761 1.3087 -0.5939

O[C@H](c1ccccc1)[C@H]1CCCS[C@H]2[C@@H]3CCCC[C@H]3NC[C@H]12, C20H29NOS:

Rotational constants (GHz): 0.545, 0.127, 0.114

52
C20H29NOS
N 0.6929 2.7309 0.1000
H 1.3852 3.3920 0.4308
C -0.0431 -0.9904 0.7994
H 1.3169 -3.6660 0.4527
H 1.0112 -6.1795 3.9101
H -3.4447 -1.6432 1.2433
C -0.2903 0.4473 -1.3212
H 0.0515 -1.7036 -0.0243
H 1.2980 4.0291 -3.7620
C 1.0564 1.3882 0.5409
C 1.1598 -1.2670 1.7061
H -1.3022 1.2754 -3.7563
C 1.1189 -2.6422 2.3278
H 1.5820 2.4316 -1.7960
H -1.5899 -0.4184 2.1795
O 2.3270 -1.1409 0.8913
H 1.2363 -5.9215 1.4594
C -2.5477 -1.5699 0.6220
C -0.5174 1.9329 -3.3843
H 0.9340 -1.9182 4.3353
C -1.3606 -1.2736 1.5359
H -2.9087 0.4505 -0.1394
H -0.5268 4.5796 -1.3713
S -1.6421 -0.6532 -1.8696
C 1.0413 -5.1928 3.4702
H 0.1254 5.3295 -3.6471
H -1.2467 -2.1346 2.1954
H 1.9812 1.0349 0.0745
C -0.4751 1.8715 -1.8598
H -0.7516 3.3840 -4.9660
H 1.2139 1.4148 1.6194
C 0.3285 4.3038 -3.3360
H 1.2084 4.8603 -1.4386
H -1.4225 2.2571 -1.4622
H -2.4006 -2.5502 0.1634
H -0.9737 0.9405 0.6274
H 1.1904 -0.5315 2.5191
C -0.0991 0.4437 0.2004
H -1.7239 3.7005 -3.5398
C 1.0001 -2.7970 3.7060
C 1.2095 -3.7798 1.5231
C 0.4055 4.2214 -1.8162
H 0.6025 0.0073 -1.7804
H 0.4329 1.5558 -3.7792
H 0.8672 -4.1715 5.3497
C 1.1688 -5.0465 2.0908
C -2.8257 -0.5750 -0.5002
C 0.6351 2.7923 -1.3520
C -0.7400 3.3595 -3.8752
H 3.0704 -1.4816 1.3943
C 0.9596 -4.0657 4.2779
H -3.7787 -0.8208 -0.9688